# Computed geometry (isolated molecules, Å, at the energy minimum)

28
C10H13NO4
H -0.3145 -1.8974 -3.1911
H -2.0067 -2.1044 -0.6062
H -0.7121 -1.7976 1.5261
C -0.7970 -1.0018 0.7833
C 0.4764 -0.1663 0.8015
O 1.6016 -0.9846 0.4504
H -1.6287 -0.3682 1.0970
C 0.6609 0.6650 2.0183
C -1.0519 -1.5800 -0.6035
H -2.0211 -0.4853 -2.1925
H -0.6650 1.6084 -2.0059
C 0.7827 1.8185 3.7707
H -0.1748 -0.2057 -3.6757
H 1.4360 -1.2656 -1.6214
C 0.4338 0.9817 -0.2831
C -0.0630 -0.8916 -2.8358
O 0.6737 2.7494 2.7453
H 1.7945 -1.5555 1.1987
C 0.5974 1.9515 1.6725
O 1.3013 -0.8190 -2.4653
H 0.8724 2.2268 4.7596
H -1.6434 1.2309 -0.5986
N 0.7692 0.5808 3.4038
O 0.4183 2.3014 0.4060
C -0.7787 0.9054 -1.1802
H -0.2910 -2.3354 -0.8088
H 1.3637 0.9477 -0.8402
C -1.0341 -0.5090 -1.7250

Structure: OC[C@H]1CC[C@]2(O)c3ncoc3O[C@@H]2C1

28
C10H13NO4
C 0.4736 0.3863 -1.3666
H -1.2832 2.4155 -1.9977
H -1.6735 -1.7675 1.1919
O 1.4995 1.4706 -1.3924
C 0.0854 -1.7698 -0.0710
H 1.5883 -0.2980 0.3038
O -1.6596 1.5666 -1.7518
C -1.7175 -0.0369 -0.0556
O 1.6555 3.2945 0.1625
C -0.9577 -1.0551 0.7780
H 0.2884 0.1207 -2.4038
C -0.1732 2.0495 0.0918
H -0.5963 -3.6071 1.8109
H 0.9365 4.5640 1.6610
O -0.0306 -3.9227 1.1050
H -2.2665 -0.5542 -0.8450
H 1.5731 -3.3148 0.0621
H -0.4166 -2.2430 -0.9218
C 0.8144 -2.8603 0.6982
H 1.3269 -2.4181 1.5604
H -0.4585 -0.5639 1.6200
C 1.0964 -0.7432 -0.5662
H 1.8752 -1.2108 -1.1704
C 1.0481 2.2510 -0.4147
N -0.4186 3.0323 1.0502
C 0.6753 3.7159 1.0561
C -0.8330 0.9949 -0.7358
H -2.4519 0.5036 0.5411

Structure: OC[C@H]1CC[C@@]2(O)c3ncoc3O[C@H]2C1